# Calculated reaction enthalpies from bond strengths (gas phase, 298.15 K, bond dissociation enthalpies in kJ/mol, from a machine-learned potential, ±2 kJ/mol)

C1=CC1 + BrBr -> BrC1C=C1 + Br
Broken: C-H in C1=CC1 419, Br-Br in BrBr 192
Formed: C-Br in BrC1C=C1 310, H-Br in Br 365
ΔH = 611 - 675 = -64 kJ/mol

CC1CCCO1 + BrBr -> BrC1CCCO1 + CBr
Broken: C-C in CC1CCCO1 360, Br-Br in BrBr 192
Formed: C-Br in BrC1CCCO1 291, C-Br in CBr 294
ΔH = 552 - 585 = -33 kJ/mol

C#CCCC(CCO)OC(C)=O + O -> OCO + C#CCCC(C)OC(C)=O
Broken: C-C in C#CCCC(CCO)OC(C)=O 366, O-H in O 496
Formed: C-O in OCO 413, C-H in C#CCCC(C)OC(C)=O 431
ΔH = 862 - 844 = 18 kJ/mol

CON1CCC(S)C1 + C -> CN1CCC(S)C1 + CO
Broken: N-O in CON1CCC(S)C1 218, C-H in C 438
Formed: N-C in CN1CCC(S)C1 325, O-H in CO 438
ΔH = 656 - 763 = -107 kJ/mol